Reaction thermochemistry (calculated, isolated molecules, 298.15 K, from a machine-learned potential, ±0.03 eV):

reaction	type	heat of reaction (eV)
C1=CCC(c2nc(-c3ccccc3)cs2)CC1 ⇌ C=Cc1nc(-c2ccccc2)cs1 + 1,3-butadiene, C=CC=C	reverse of the Diels-Alder reaction with 1,3-butadiene	1.658
C=Cc1nc(-c2ccccc2Cl)cs1 + hydrogen chloride, Cl ⇌ C=Cc1nc(-c2ccccc2)cs1 + chlorine, ClCl	reverse of the chlorination of the aromatic ring	1.193
C=Cc1nc(-c2ccccc2)c([N+](=O)[O-])s1 + water, O ⇌ C=Cc1nc(-c2ccccc2)cs1 + nitric acid, O[N+](=O)[O-]	reverse of the nitration of the aromatic ring with nitric acid	0.911
CC(Br)c1nc(-c2ccccc2)cs1 ⇌ C=Cc1nc(-c2ccccc2)cs1 + hydrogen bromide, Br	reverse of the addition of hydrogen bromide to the C=C bond	0.655
O=C=NCOCCl + hydrogen chloride, Cl ⇌ COCN=C=O + chlorine, ClCl	reverse of the chlorination of a saturated carbon	1.344
COC(Cl)N=C=O + hydrogen chloride, Cl ⇌ COCN=C=O + chlorine, ClCl	reverse of the chlorination of a saturated carbon	1.354
CCc1cccc2c([N+](=O)[O-])c(C(F)(F)F)[nH]c12 + water, O ⇌ CCc1cccc2cc(C(F)(F)F)[nH]c12 + nitric acid, O[N+](=O)[O-]	reverse of the nitration of the aromatic ring with nitric acid	1.109
CCc1cc(Cl)cc2cc(C(F)(F)F)[nH]c12 + hydrogen chloride, Cl ⇌ CCc1cccc2cc(C(F)(F)F)[nH]c12 + chlorine, ClCl	reverse of the chlorination of the aromatic ring	1.263
CC(Cl)c1cccc2cc(C(F)(F)F)[nH]c12 + hydrogen chloride, Cl ⇌ CCc1cccc2cc(C(F)(F)F)[nH]c12 + chlorine, ClCl	reverse of the chlorination of a saturated carbon	1.353
CCc1ccc(Cl)c2cc(C(F)(F)F)[nH]c12 + hydrogen chloride, Cl ⇌ CCc1cccc2cc(C(F)(F)F)[nH]c12 + chlorine, ClCl	reverse of the chlorination of the aromatic ring	1.289
N=C(C(F)F)C(S)Cl + hydrogen chloride, Cl ⇌ N=C(CS)C(F)F + chlorine, ClCl	reverse of the chlorination of a saturated carbon	1.043
CC(=N)C(F)F + methanethiol, CS ⇌ N=C(CS)C(F)F + methane, C	reverse of the exchange of groups with methane	-0.119
NC(CS)C(F)F ⇌ N=C(CS)C(F)F + hydrogen, [H][H]	reverse of the hydrogenation of the C=N bond	1.096
CC(=N)CS + FCF ⇌ N=C(CS)C(F)F + methane, C	reverse of the exchange of groups with methane	-0.189
NC(Cl)S(=O)(=O)NCc1ccccc1 + hydrogen chloride, Cl ⇌ NCS(=O)(=O)NCc1ccccc1 + chlorine, ClCl	reverse of the chlorination of a saturated carbon	1.148
NCS(=O)(=O)NC(Cl)c1ccccc1 + hydrogen chloride, Cl ⇌ NCS(=O)(=O)NCc1ccccc1 + chlorine, ClCl	reverse of the chlorination of a saturated carbon	1.311
NCS(=O)(=O)NCc1cccc([N+](=O)[O-])c1 + water, O ⇌ NCS(=O)(=O)NCc1ccccc1 + nitric acid, O[N+](=O)[O-]	reverse of the nitration of the aromatic ring with nitric acid	1.317
NCS(=O)(=O)NCc1ccccc1[N+](=O)[O-] + water, O ⇌ NCS(=O)(=O)NCc1ccccc1 + nitric acid, O[N+](=O)[O-]	reverse of the nitration of the aromatic ring with nitric acid	1.242
NC(=O)c1nnc(F)cc1Cl + hydrogen chloride, Cl ⇌ NC(=O)c1ccc(F)nn1 + chlorine, ClCl	reverse of the chlorination of the aromatic ring	0.953
NC(=O)c1nnc(F)cc1[N+](=O)[O-] + water, O ⇌ NC(=O)c1ccc(F)nn1 + nitric acid, O[N+](=O)[O-]	reverse of the nitration of the aromatic ring with nitric acid	0.725
NC(=O)c1cc(Cl)c(F)nn1 + hydrogen chloride, Cl ⇌ NC(=O)c1ccc(F)nn1 + chlorine, ClCl	reverse of the chlorination of the aromatic ring	1.107
Cc1ccc(F)nn1 + formamide, NC=O ⇌ NC(=O)c1ccc(F)nn1 + methane, C	reverse of the exchange of groups with methane	-0.443
COc1ccc(CN=COC(C)=O)cc1[N+](=O)[O-] + water, O ⇌ COc1ccc(CN=COC(C)=O)cc1 + nitric acid, O[N+](=O)[O-]	reverse of the nitration of the aromatic ring with nitric acid	1.111
COc1ccc(CN=COC(C)=O)c([N+](=O)[O-])c1 + water, O ⇌ COc1ccc(CN=COC(C)=O)cc1 + nitric acid, O[N+](=O)[O-]	reverse of the nitration of the aromatic ring with nitric acid	1.249
COc1ccc(CNCOC(C)=O)cc1 ⇌ COc1ccc(CN=COC(C)=O)cc1 + hydrogen, [H][H]	reverse of the hydrogenation of the C=N bond	1.066
COc1ccc(CN=COC(C)=O)c(Cl)c1 + hydrogen chloride, Cl ⇌ COc1ccc(CN=COC(C)=O)cc1 + chlorine, ClCl	reverse of the chlorination of the aromatic ring	1.323
CC(CCl)COC(=O)C(O)C(C)C + hydrogen chloride, Cl ⇌ CC(C)COC(=O)C(O)C(C)C + chlorine, ClCl	reverse of the chlorination of a saturated carbon	1.215
CC(C)C(O)C(=O)O + CC(C)CO ⇌ CC(C)COC(=O)C(O)C(C)C + water, O	reverse of the hydrolysis of the C(=O)-O bond	-0.257
ethane, CC + CCCOC(=O)C(O)C(C)C ⇌ CC(C)COC(=O)C(O)C(C)C + methane, C	reverse of the exchange of groups with methane	-0.204
CC(C)C(O)C(=O)OCC(C)(C)Cl + hydrogen chloride, Cl ⇌ CC(C)COC(=O)C(O)C(C)C + chlorine, ClCl	reverse of the chlorination of a saturated carbon	1.369